## Computed geometry (gas phase, Å, at the energy minimum)

### O=C(Cc1ccccc1)Nc1cccc(F)c1, C14H12FNO

29
O=C(Cc1ccccc1)Nc1cccc(F)c1 C14H12FNO
O -1.655 -1.038 2.226
C -1.354 -0.650 1.114
C -2.408 -0.584 0.009
C -1.951 -0.085 -1.331
C -1.940 1.282 -1.614
C -1.469 1.751 -2.834
C -1.001 0.857 -3.791
C -1.010 -0.507 -3.522
C -1.480 -0.973 -2.299
N -0.101 -0.250 0.748
C 1.060 -0.192 1.532
C 2.219 0.285 0.913
C 3.406 0.369 1.623
C 3.463 -0.017 2.958
C 2.299 -0.483 3.539
F 2.333 -0.859 4.827
C 1.093 -0.586 2.869
H -2.812 -1.593 -0.069
H -3.207 0.042 0.406
H -2.305 1.980 -0.871
H -1.470 2.813 -3.040
H -0.637 1.220 -4.742
H -0.653 -1.208 -4.263
H -1.486 -2.036 -2.092
H 0.003 0.051 -0.207
H 2.184 0.589 -0.125
H 4.295 0.738 1.134
H 4.372 0.039 3.536
H 0.214 -0.957 3.367

Rotational constants (GHz): 0.987, 0.234, 0.203

### CS(=O)(=O)c1ccc2c(C(=O)O)c[nH]c2c1, C10H9NO4S

25
CS(=O)(=O)c1ccc2c(C(=O)O)c[nH]c2c1 C10H9NO4S
C 3.115 1.045 2.314
S 3.212 0.705 0.582
O 3.497 1.943 -0.086
O 4.068 -0.430 0.413
C 1.568 0.229 0.163
C 1.156 -1.093 0.408
C -0.132 -1.493 0.106
C -1.007 -0.552 -0.455
C -2.370 -0.604 -0.899
C -3.250 -1.762 -0.849
O -2.945 -2.846 -0.415
O -4.480 -1.501 -1.349
C -2.685 0.643 -1.383
N -1.603 1.461 -1.264
C -0.557 0.762 -0.698
C 0.732 1.182 -0.393
H 4.117 1.346 2.614
H 2.408 1.853 2.478
H 2.814 0.143 2.837
H 1.871 -1.795 0.812
H -0.464 -2.505 0.281
H -4.975 -2.326 -1.270
H -3.611 0.993 -1.804
H -1.571 2.421 -1.552
H 1.094 2.182 -0.588

Rotational constants (GHz): 1.370, 0.235, 0.210

### Fc1ccc2cc[nH]c2c1, C8H6FN

16
Fc1ccc2cc[nH]c2c1 C8H6FN
F 0.698 1.238 3.174
C 0.321 0.666 2.015
C -0.683 -0.306 2.063
C -1.097 -0.916 0.894
C -0.500 -0.548 -0.319
C -0.676 -0.956 -1.683
C 0.201 -0.228 -2.431
N 0.920 0.615 -1.609
C 0.509 0.439 -0.313
C 0.942 1.068 0.856
H -1.116 -0.558 3.019
H -1.873 -1.667 0.920
H -1.364 -1.693 -2.057
H 0.381 -0.237 -3.491
H 1.626 1.257 -1.913
H 1.713 1.824 0.875

Rotational constants (GHz): 3.505, 1.034, 0.799